## Geometry of CCc1ncnc(B(O)O)n1, C5H8BN3O2, calculated (gas phase, Å, at the energy minimum)

19
C5H8BN3O2
C -0.706 -2.031 0.084
O 2.490 -1.543 2.792
H -2.827 1.048 -1.235
H -1.276 -2.950 0.092
H 1.895 -2.291 2.677
B 2.178 -0.566 1.917
H -2.299 2.561 -1.978
C -0.722 1.102 -1.728
N 0.294 -1.928 0.958
C -2.018 1.776 -1.280
H -1.900 2.223 -0.293
C -0.336 0.015 -0.778
H 2.530 1.168 1.212
N -1.067 -1.107 -0.798
C 0.966 -0.771 0.906
N 0.686 0.228 0.056
H -0.862 0.659 -2.714
O 2.884 0.584 1.889
H 0.091 1.823 -1.778

Rotational constants (GHz): 2.177, 0.699, 0.554